Calculated torsional profiles (gas phase, the rest relaxed at each angle, atoms numbered as in the SMILES, hydrogens last, ±0.004 eV)

O=C1C=CC(=O)C([C@@H]2CO2)=C1:

| C5-C7-C8-C9 angle (degrees) | energy (eV) |
| --- | --- |
| -150 | 0.057 |
| -120 | 0.000 |
| -90 | 0.032 |
| -60 | 0.138 |
| -30 | 0.197 |
| 0 | 0.147 |
| 30 | 0.119 |
| 60 | 0.244 |
| 90 | 0.321 |
| 120 | 0.200 |
| 150 | 0.130 |
| 180 | 0.128 |

BrC/C=C/c1ccncc1:

| C3-C4-C5-C6 angle (degrees) | energy (eV) |
| --- | --- |
| -150 | 0.009 |
| -120 | 0.084 |
| -90 | 0.153 |
| -60 | 0.085 |
| -30 | 0.009 |
| 0 | 0.000 |
| 30 | 0.009 |
| 60 | 0.085 |
| 90 | 0.153 |
| 120 | 0.084 |
| 150 | 0.009 |
| 180 | 0.000 |

C=C(C)c1ncccn1:

| C1-C2-C4-N5 angle (degrees) | energy (eV) |
| --- | --- |
| -150 | 0.042 |
| -120 | 0.155 |
| -90 | 0.236 |
| -60 | 0.156 |
| -30 | 0.043 |
| 0 | 0.000 |
| 30 | 0.043 |
| 60 | 0.156 |
| 90 | 0.236 |
| 120 | 0.155 |
| 150 | 0.042 |
| 180 | 0.000 |

CC(=O)O[C@@H]1C=COC1:

| C1-C2-O4-C5 angle (degrees) | energy (eV) |
| --- | --- |
| -150 | 0.124 |
| -120 | 0.408 |
| -90 | 0.612 |
| -60 | 0.550 |
| -30 | 0.434 |
| 0 | 0.373 |
| 30 | 0.411 |
| 60 | 0.528 |
| 90 | 0.553 |
| 120 | 0.384 |
| 150 | 0.103 |
| 180 | 0.000 |

ClCCc1ccccc1:

| Cl1-C2-C3-C4 angle (degrees) | energy (eV) |
| --- | --- |
| -150 | 0.084 |
| -120 | 0.177 |
| -90 | 0.082 |
| -60 | 0.030 |
| -30 | 0.163 |
| 0 | 0.277 |
| 30 | 0.163 |
| 60 | 0.030 |
| 90 | 0.082 |
| 120 | 0.177 |
| 150 | 0.084 |
| 180 | 0.000 |

C=CC(=C)CCl:

| C1-C2-C3-C4 angle (degrees) | energy (eV) |
| --- | --- |
| -150 | 0.070 |
| -120 | 0.200 |
| -90 | 0.208 |
| -60 | 0.126 |
| -30 | 0.094 |
| 0 | 0.116 |
| 30 | 0.094 |
| 60 | 0.126 |
| 90 | 0.208 |
| 120 | 0.200 |
| 150 | 0.070 |
| 180 | 0.000 |